A molecule relaxed and distorted, computed positions (Å). Atoms in the order of the SMILES, hydrogens last

CC#CC[C@H](N=O)C(F)(F)F

165.6 kJ/mol higher:
atom x y z
C1 -1.756 -2.631 -1.597
C2 -0.718 -1.709 -0.792
C3 -0.027 -1.106 -0.262
C4 0.896 -0.228 0.450
C5 0.323 1.185 0.589
N6 0.296 1.793 -0.780
O7 -0.819 1.885 -1.221
C8 1.207 2.055 1.456
F9 1.210 1.605 2.716
F10 0.762 3.313 1.477
F11 2.469 2.077 1.031
H12 -2.492 -3.063 -0.923
H13 -1.235 -3.441 -2.103
H14 -2.282 -2.043 -2.347
H15 1.096 -0.617 1.449
H16 1.849 -0.170 -0.076
H17 -0.684 1.176 1.003

Relaxed:
atom x y z
C1 -1.756 -2.631 -1.597
C2 -0.812 -1.792 -0.864
C3 -0.027 -1.106 -0.262
C4 0.896 -0.228 0.450
C5 0.323 1.185 0.589
N6 0.296 1.793 -0.780
O7 -0.819 1.885 -1.221
C8 1.207 2.055 1.456
F9 1.210 1.605 2.716
F10 0.762 3.313 1.477
F11 2.469 2.077 1.031
H12 -2.492 -3.063 -0.923
H13 -1.235 -3.441 -2.103
H14 -2.282 -2.043 -2.347
H15 1.096 -0.617 1.449
H16 1.849 -0.170 -0.076
H17 -0.684 1.176 1.003